Bonds broken and formed (computed, isolated molecules, 298.15 K, bond dissociation enthalpies in kJ/mol, ±2 kJ/mol)

CN(C)C(=O)CCc1ccccc1 + N -> CN + CNC(=O)CCc1ccccc1
Broken: C-N in CN(C)C(=O)CCc1ccccc1 369, N-H in N 449
Formed: C-N in CN 352, N-H in CNC(=O)CCc1ccccc1 448
ΔH = 818 - 800 = 18 kJ/mol

NCc1cccc(NC(=O)CCO)c1 + F -> NCc1cccc(F)c1 + NC(=O)CCO
Broken: C-N in NCc1cccc(NC(=O)CCO)c1 467, F-H in F 570
Formed: C-F in NCc1cccc(F)c1 530, N-H in NC(=O)CCO 474
ΔH = 1037 - 1004 = 33 kJ/mol

C=CC1CCCC1N(C)C + CCl -> CN(C)C + C=CC1CCCC1Cl
Broken: N-C in C=CC1CCCC1N(C)C 319, C-Cl in CCl 350
Formed: N-C in CN(C)C 330, C-Cl in C=CC1CCCC1Cl 348
ΔH = 669 - 678 = -9 kJ/mol

CCc1cccc(C=CCNC(C)=O)c1 + C -> CCNC(C)=O + C=Cc1cccc(CC)c1
Broken: C-C in CCc1cccc(C=CCNC(C)=O)c1 395, C-H in C 438
Formed: C-C in CCNC(C)=O 350, C-H in C=Cc1cccc(CC)c1 464
ΔH = 833 - 814 = 19 kJ/mol

CSc1ccc(C(C)C)o1 + CCl -> C + CSc1oc(C(C)C)cc1Cl
Broken: H-C in CSc1ccc(C(C)C)o1 502, C-Cl in CCl 350
Formed: H-C in C 438, C-Cl in CSc1oc(C(C)C)cc1Cl 423
ΔH = 852 - 861 = -9 kJ/mol